## Geometry and vibrations (computed, gas phase, Å, at the energy minimum)

### N/C=N\C(=O)CF, C3H5FN2O

Frequencies (harmonic, cm-1): 70, 116, 193, 308, 352, 393, 461, 545, 598, 760, 792, 926, 1021, 1061, 1062, 1134, 1225, 1267, 1334, 1408, 1449, 1483, 1545, 1675, 1730, 3065, 3118, 3156, 3509, 3719
Zero-point energy: 56.4 kcal/mol
Entropy at 298.15 K (vibrations below 60 cm^-1 counted as 60): 347.8 J/(mol K)
Rotational constants (GHz): 8.046, 1.528, 1.295

12
N/C=N\C(=O)CF C3H5FN2O
H -2.763 1.505 -0.327
N -1.968 0.916 -0.171
H 2.369 -0.492 0.907
C 0.364 -0.555 0.185
C -0.742 1.366 -0.439
N 0.391 0.742 -0.300
H -2.058 -0.024 0.192
H 2.198 -1.109 -0.743
H -0.702 2.381 -0.819
O -0.612 -1.205 0.523
F 1.760 -2.404 0.735
C 1.763 -1.121 0.256

### O=C[P@@H]CBr, C2H4BrOP

Frequencies (harmonic, cm-1): 64, 142, 158, 238, 423, 562, 648, 677, 745, 805, 894, 971, 1137, 1208, 1379, 1426, 1724, 2432, 2918, 3098, 3170
Zero-point energy: 35.5 kcal/mol
Entropy at 298.15 K (vibrations below 60 cm^-1 counted as 60): 350.3 J/(mol K)
Rotational constants (GHz): 4.329, 1.384, 1.157

9
O=C[P@@H]CBr C2H4BrOP
H 1.784 0.262 0.403
C -0.363 1.040 -0.608
H 0.762 -2.156 1.038
C 0.099 -1.501 0.443
H -0.096 1.858 -1.269
Br -0.752 1.831 1.123
P 0.945 -0.240 -0.611
O -1.096 -1.669 0.431
H -1.284 0.575 -0.950